# Conformers, calculated (isolated molecules, atoms numbered as in the SMILES, hydrogens last, ±0.4 kJ/mol)

## NCc1cccc(CC2CCC2)c1

conformer: shape | energy above the lowest (kJ/mol)
1: H14-N1-C2-C3 57°; N1-C2-C3-C4 -92°; C6-C7-C8-C9 -82°; C7-C8-C9-C10 -69° | 0.00
2: H14-N1-C2-C3 -177°; N1-C2-C3-C4 -138°; C6-C7-C8-C9 86°; C7-C8-C9-C10 172° | 0.05
3: H14-N1-C2-C3 57°; N1-C2-C3-C4 90°; C6-C7-C8-C9 94°; C7-C8-C9-C10 -69° | 0.07
4: H14-N1-C2-C3 -57°; N1-C2-C3-C4 -88°; C6-C7-C8-C9 95°; C7-C8-C9-C10 -69° | 0.14
5: H14-N1-C2-C3 -64°; N1-C2-C3-C4 -45°; C6-C7-C8-C9 -96°; C7-C8-C9-C10 65° | 0.77

## NCc1cccc(Cc2ccncc2)c1

1: H16-N1-C2-C3 176°; N1-C2-C3-C4 134°; C6-C7-C8-C9 -62°; C7-C8-C9-C10 -61° | 0.00
2: H16-N1-C2-C3 178°; N1-C2-C3-C4 -51°; C6-C7-C8-C9 115°; C7-C8-C9-C10 142° | 0.18
3: H16-N1-C2-C3 177°; N1-C2-C3-C4 -46°; C6-C7-C8-C9 125°; C7-C8-C9-C10 -62° | 0.27
4: H16-N1-C2-C3 -58°; N1-C2-C3-C4 -89°; C6-C7-C8-C9 114°; C7-C8-C9-C10 118° | 0.40
5: H16-N1-C2-C3 -58°; N1-C2-C3-C4 -91°; C6-C7-C8-C9 -64°; C7-C8-C9-C10 -60° | 1.04

## Nc1ccc(-c2cccc(CC(F)(F)F)c2)cc1

1: H19-N1-C2-C3 27°; C4-C5-C6-C7 -39°; C9-C10-C11-C12 -93°; C10-C11-C12-F13 59° | 0.00
2: H19-N1-C2-C3 26°; C4-C5-C6-C7 38°; C9-C10-C11-C12 -87°; C10-C11-C12-F13 -61° | 0.68